Calculated forces (±0.009 eV/Å), one bond to hydrogen stretched or pressed. Atoms in the order of the SMILES, hydrogens last

molecule	bond	relaxed length (Å)	length (Å)	force on H, away from its neighbour (eV/Å)	energy above the relaxed shape (eV)
C/C(=C\Oc1ccccc1)c1ccc(Cl)cc1	C8–H24	1.08	0.99	3.89	0.15